Conformers of CS/N=C\C=C/C#N, computed (gas phase, atoms numbered as in the SMILES, hydrogens last, ±0.1 kcal/mol)

| conformer | shape | ΔE (kcal/mol) |
| --- | --- | --- |
| 1 | C1-S2-N3-C4 180°; N3-C4-C5-C6 -180° | 0.00 |
| 2 | C1-S2-N3-C4 -176°; N3-C4-C5-C6 -59° | 5.29 |